**Calculated deprotonation enthalpies (gas phase, 298.15 K, machine-learned potential, ±2 kJ/mol)**

C=CCC#CCC(=O)OC

ion formed: atom; deprotonation enthalpy (kJ/mol)
C=CCC#C[CH-]C(=O)OC: C; 1482.2

C=CCC#CCC(C)=O

C=CCC#C[CH-]C(C)=O: C; 1467.9
C=CCC#CCC([CH2-])=O: C; 1515.9